## Effects of one substituent (computed, isolated molecules, 298.15 K, from a machine-learned potential, ±0.02 eV)

### Bond dissociation enthalpy

substituent: molecule, product, bond dissociation enthalpy (eV)
vinyl: C=CCSCC=O, [CH2]C=C + O=CC[S], 2.698
ethynyl: C#CCSCC=O, C#C[CH2] + O=CC[S], 2.718
4-cyanophenyl: N#Cc1ccc(CSCC=O)cc1, [CH2]c1ccc(C#N)cc1 + O=CC[S], 2.769
4-aminophenyl: Nc1ccc(CSCC=O)cc1, [CH2]c1ccc(N)cc1 + O=CC[S], 2.784
phenyl: O=CCSCc1ccccc1, O=CC[S] + [CH2]c1ccccc1, 2.807
cyano: N#CCSCC=O, [CH2]C#N + O=CC[S], 2.840
formyl: O=CCSCC=O, [CH2]C=O + O=CC[S], 2.906
methylthio: CSCSCC=O, [CH2]SC + O=CC[S], 2.915
dimethylamino: CN(C)CSCC=O, [CH2]N(C)C + O=CC[S], 2.967
mercapto: O=CCSCS, O=CC[S] + [CH2]S, 2.989
acetyl: CC(=O)CSCC=O, [CH2]C(C)=O + O=CC[S], 2.992
carboxy: O=CCSCC(=O)O, O=CC[S] + [CH2]C(=O)O, 3.017
acetamido: CC(=O)NCSCC=O, [CH2]NC(C)=O + O=CC[S], 3.022
methoxycarbonyl: COC(=O)CSCC=O, [CH2]C(=O)OC + O=CC[S], 3.032
amino: NCSCC=O, [CH2]N + O=CC[S], 3.045
chloro: O=CCSCCl, O=CC[S] + [CH2]Cl, 3.132
nitro: O=CCSC[N+](=O)[O-], O=CC[S] + [CH2][N+](=O)[O-], 3.151
carbamoyl: NC(=O)CSCC=O, [CH2]C(N)=O + O=CC[S], 3.157
methoxy: COCSCC=O, [CH2]OC + O=CC[S], 3.161
hydroxy: O=CCSCO, O=CC[S] + [CH2]O, 3.185
cyclopropyl: O=CCSCC1CC1, O=CC[S] + [CH2]C1CC1, 3.190
bromo: O=CCSCBr, O=CC[S] + [CH2]Br, 3.195
acetoxy: CC(=O)OCSCC=O, [CH2]OC(C)=O + O=CC[S], 3.197
methyl: CCSCC=O, [CH2]C + O=CC[S], 3.247
H: CSCC=O, [CH3] + O=CC[S], 3.258
aminomethyl: NCCSCC=O, [CH2]CN + O=CC[S], 3.266
ethyl: CCCSCC=O, [CH2]CC + O=CC[S], 3.271
trifluoromethyl: O=CCSCC(F)(F)F, O=CC[S] + [CH2]C(F)(F)F, 3.275
isopropyl: CC(C)CSCC=O, [CH2]C(C)C + O=CC[S], 3.289
tert-butyl: CC(C)(C)CSCC=O, [CH2]C(C)(C)C + O=CC[S], 3.292
fluoro: O=CCSCF, O=CC[S] + [CH2]F, 3.297
benzyl: O=CCSCCc1ccccc1, O=CC[S] + [CH2]Cc1ccccc1, 3.314
hydroxymethyl: O=CCSCCO, O=CC[S] + [CH2]CO, 3.332
methylsulfonyl: CS(=O)(=O)CSCC=O, [CH2]S(C)(=O)=O + O=CC[S], 3.358

4-cyanophenyl: N#Cc1ccc(C(Cl)Cc2ccc(Cl)cc2)cc1, N#Cc1ccc([CH]Cl)cc1 + [CH2]c1ccc(Cl)cc1, 2.812
formyl: O=CC(Cl)Cc1ccc(Cl)cc1, O=C[CH]Cl + [CH2]c1ccc(Cl)cc1, 2.901
trimethylsilyl: C[Si](C)(C)C(Cl)Cc1ccc(Cl)cc1, C[Si](C)(C)[CH]Cl + [CH2]c1ccc(Cl)cc1, 3.110
mercapto: SC(Cl)Cc1ccc(Cl)cc1, S[CH]Cl + [CH2]c1ccc(Cl)cc1, 3.111
cyclopropyl: Clc1ccc(CC(Cl)C2CC2)cc1, [CH2]c1ccc(Cl)cc1 + Cl[CH]C1CC1, 3.228
H: ClCCc1ccc(Cl)cc1, [CH2]Cl + [CH2]c1ccc(Cl)cc1, 3.308
2-hydroxyethyl: OCCC(Cl)Cc1ccc(Cl)cc1, OCC[CH]Cl + [CH2]c1ccc(Cl)cc1, 3.326

### Hydrolysis of the C(=O)-N bond with O

substituent: molecule, product, reaction enthalpy (eV)
trifluoromethoxy: O=CN(CO)COC(F)(F)F, O=CO + OCNCOC(F)(F)F, 0.121
ethynyl: C#CCN(C=O)CO, C#CCNCO + O=CO, 0.266
trifluoromethyl: O=CN(CO)CC(F)(F)F, O=CO + OCNCC(F)(F)F, 0.267
difluoromethyl: O=CN(CO)CC(F)F, O=CO + OCNCC(F)F, 0.315
methylsulfonyl: CS(=O)(=O)CN(C=O)CO, CS(=O)(=O)CNCO + O=CO, 0.333
2-furyl: O=CN(CO)Cc1ccco1, O=CO + OCNCc1ccco1, 0.352
H: CN(C=O)CO, CNCO + O=CO, 0.367
methoxymethyl: COCCN(C=O)CO, COCCNCO + O=CO, 0.470